# Reaction thermochemistry, calculated (isolated molecules, 298.15 K, from a machine-learned potential, ±0.6 kcal/mol)

reaction: type; reaction enthalpy (kcal/mol)
CC1CCN(C)C(=O)C1 + chlorine (ClCl) → CN1CCC(C)(Cl)CC1=O + hydrogen chloride (Cl): chlorination of a saturated carbon; -33.0
CC1CCN(C)C(=O)C1 + chlorine (ClCl) → CC1CCN(C)C(=O)C1Cl + hydrogen chloride (Cl): chlorination of a saturated carbon; -27.2
CC1CCN(N)C(=O)C1 + chlorine (ClCl) → CC1CC(=O)N(N)CC1Cl + hydrogen chloride (Cl): chlorination of a saturated carbon; -30.0
CC1CCN(N)C(=O)C1 + chlorine (ClCl) → CC1(Cl)CCN(N)C(=O)C1 + hydrogen chloride (Cl): chlorination of a saturated carbon; -32.7